# Calculated reaction energies (gas phase, 298.15 K, ±2 kJ/mol)

reaction	type	reaction enthalpy (kJ/mol)	ΔG (kJ/mol)	log10 K
C#CCOCN(C)C + [H][H] -> C=CCOCN(C)C	hydrogenation of the C#C bond to C=C	-175	-139	24.4
C#CCOCN(C)C + ClCl -> C#CCOCN(C)CCl + Cl	chlorination of a saturated carbon	-136	-134	23.5
C#CCOCN(C)C + C -> C#C + CCOCN(C)C	exchange of groups with methane	16	14	-2.5
C#CCOCN(C)C + C -> C#CC + COCN(C)C	exchange of groups with methane	8	2	-0.3
C#CCOCN(C)C + ClCl -> C#CCOC(Cl)N(C)C + Cl	chlorination of a saturated carbon	-154	-151	26.5
C#CCOCO + ClCl -> C#CC(Cl)OCO + Cl	chlorination of a saturated carbon	-121	-119	20.8
C#CCOCO + [H][H] -> C=CCOCO	hydrogenation of the C#C bond to C=C	-176	-139	24.4
C#CCOCO + ClCl -> C#CCOC(O)Cl + Cl	chlorination of a saturated carbon	-141	-138	24.2
C#CCOCO -> C#CCOC=O + [H][H]	loss of hydrogen from the alcohol	19	-17	3.0
C#CCOCO + C -> C#CC + COCO	exchange of groups with methane	7	1	-0.3
C#CCOCO + C -> C#C + CCOCO	exchange of groups with methane	15	15	-2.6
C#CCOCS + ClCl -> C#CCOC(S)Cl + Cl	chlorination of a saturated carbon	-118	-116	20.4
C#CCOCS + C -> C#C + CCOCS	exchange of groups with methane	16	15	-2.6
C#CCOCS + [H][H] -> C=CCOCS	hydrogenation of the C#C bond to C=C	-174	-137	24.0
C#CCOCS + ClCl -> C#CC(Cl)OCS + Cl	chlorination of a saturated carbon	-121	-118	20.7
C#CCOCS + C -> C#CC + COCS	exchange of groups with methane	8	2	-0.4
C#CCOCS(C)(=O)=O + ClCl -> C#CCOCS(=O)(=O)CCl + Cl	chlorination of a saturated carbon	-86	-83	14.5
C#CCOCS(C)(=O)=O + [H][H] -> C=CCOCS(C)(=O)=O	hydrogenation of the C#C bond to C=C	-179	-141	24.8
C#CCOCS(C)(=O)=O + C -> C#C + CCOCS(C)(=O)=O	exchange of groups with methane	14	13	-2.2
C#CCOCS(C)(=O)=O + C -> C#CC + COCS(C)(=O)=O	exchange of groups with methane	7	1	-0.1
C#CCOCS(C)(=O)=O + ClCl -> C#CCOC(Cl)S(C)(=O)=O + Cl	chlorination of a saturated carbon	-111	-109	19.0
C#CCOCSC + ClCl -> C#CCOC(Cl)SC + Cl	chlorination of a saturated carbon	-121	-119	20.8
C#CCOCSC + [H][H] -> C=CCOCSC	hydrogenation of the C#C bond to C=C	-176	-139	24.3
C#CCOCSC + OO -> C#CCOCS(C)=O + O	oxidation of the sulfur atom with hydrogen peroxide	-203	-197	34.5
C#CCOCSC + C -> C#C + CCOCSC	exchange of groups with methane	16	15	-2.6
C#CCOCSC + C -> C#CC + COCSC	exchange of groups with methane	8	2	-0.4
C#CCOCSC + ClCl -> C#CC(Cl)OCSC + Cl	chlorination of a saturated carbon	-123	-120	21.0
C#CCOC[N+](=O)[O-] + C -> C#CC + COC[N+](=O)[O-]	exchange of groups with methane	15	9	-1.5
C#CCOC[N+](=O)[O-] + C -> C#C + CCOC[N+](=O)[O-]	exchange of groups with methane	13	12	-2.1
C#CCOC[N+](=O)[O-] + 3 [H][H] -> C#CCOCN + 2 O	reduction of the nitro group with hydrogen	-453	-440	77.0
C#CCOC[N+](=O)[O-] + [H][H] -> C=CCOC[N+](=O)[O-]	hydrogenation of the C#C bond to C=C	-178	-141	24.8
C#CCOC[N+](=O)[O-] + ClCl -> C#CCOC(Cl)[N+](=O)[O-] + Cl	chlorination of a saturated carbon	-101	-98	17.2
C#CCOC[N+](=O)[O-] + ClCl -> C#CC(Cl)OC[N+](=O)[O-] + Cl	chlorination of a saturated carbon	-113	-110	19.3
C1CC1COCC1CC1 + ClCl -> ClC1CC1COCC1CC1 + Cl	chlorination of a saturated carbon	-120	-119	20.8
C1CC1COCC1CC1 + [H][H] -> CCCCOCC1CC1	opening of the three-membered ring with hydrogen	-153	-123	21.5
C1CC1COCC1CC1 + C -> CC1CC1 + COCC1CC1	exchange of groups with methane	23	13	-2.2
C1CC1COCC1CC1 + ClCl -> ClC1(COCC2CC2)CC1 + Cl	chlorination of a saturated carbon	-126	-124	21.7
C1CC1COCC1CC1 + [H][H] -> CC(C)COCC1CC1	opening of the three-membered ring with hydrogen	-160	-129	22.6
C=C(C)COCCC + C=CC=C -> CCCOCC1(C)CC=CCC1	Diels-Alder reaction with 1,3-butadiene	-164	-100	17.6
C=C(C)COCCC + ClCl -> C=C(C)COC(Cl)CC + Cl	chlorination of a saturated carbon	-147	-144	25.3
C=C(C)COCCC + C -> C=CCOCCC + CC	exchange of groups with methane	29	25	-4.4
C=C(C)COCCC + O -> CCCOCC(C)(C)O	addition of water to the C=C bond	-63	-15	2.6
C=C(C)COCCC + Br -> CCCOCC(C)CBr	addition of hydrogen bromide to the C=C bond	-69	-23	4.1
C=C(C)COCCC + O -> CCCOCC(C)CO	addition of water to the C=C bond	-37	10	-1.8
C=C(C)COCCC + C -> C=CC + CCCOCC	exchange of groups with methane	22	12	-2.0
C=C(C)COCCC + Cl -> CCCOCC(C)CCl	addition of hydrogen chloride to the C=C bond	-60	-15	2.6